**Bonds broken and formed, computed (isolated molecules, 298.15 K, bond dissociation enthalpies in kJ/mol, ±2 kJ/mol)**

CSc1ccc(Cc2ccccc2)cc1 + hydrogen sulfide, S → thiophenol, Sc1ccccc1 + CSc1ccc(C)cc1: ΔH 21.3 kJ/mol
  broken: C-C in CSc1ccc(Cc2ccccc2)cc1 374.7, S-H in hydrogen sulfide, S 380.5
  formed: C-S in thiophenol, Sc1ccccc1 366.4, C-H in CSc1ccc(C)cc1 367.5

CSc1ccc(N(C)C)cc1 + ammonia, N → CSN + dimethylaminobenzene, CN(C)c1ccccc1: ΔH 56.3 kJ/mol
  broken: S-C in CSc1ccc(N(C)C)cc1 364.4, N-H in ammonia, N 448.6
  formed: S-N in CSN 280.9, C-H in dimethylaminobenzene, CN(C)c1ccccc1 475.8